**Computed electron affinities of radicals (isolated molecules, 298.15 K, ±0.4 kcal/mol)**

radical: anion | electron affinity (kcal/mol)
C[C](O)S(C)=O: C[C-](O)S(C)=O | 24.8
CC#CC=N[O]: CC#CC=N[O-] | 42.2
[CH2]S(=O)C(C)O: [CH2-]S(=O)C(C)O | 49.7
[O]CCc1cccnc1: [O-]CCc1cccnc1 | 52.5